## Enthalpies of homolysis, calculated (isolated molecules, 298.15 K, machine-learned potential, ±0.6 kcal/mol)

### CSCNS(=O)(=O)c1cccc(Cl)c1

bond: radicals formed, enthalpy of homolysis (kcal/mol)
C-S: methyl radical ([CH3]) + O=S(=O)(NC[S])c1cccc(Cl)c1, 75.8
C-S: C[S] + [CH2]NS(=O)(=O)c1cccc(Cl)c1, 69.0
C-N: [CH2]SC + [NH]S(=O)(=O)c1cccc(Cl)c1, 82.7
N-S: CSC[NH] + O=[S](=O)c1cccc(Cl)c1, 74.4
C-S: CSCN[S](=O)=O + Clc1c[c]ccc1, 84.5
C-Cl: CSCNS(=O)(=O)c1c[c]ccc1 + chlorine atom ([Cl]), 96.4
C-H: [CH2]SCNS(=O)(=O)c1cccc(Cl)c1 + hydrogen atom ([H]), 95.5
C-H: CS[CH]NS(=O)(=O)c1cccc(Cl)c1 + hydrogen atom ([H]), 91.4
N-H: CSC[N]S(=O)(=O)c1cccc(Cl)c1 + hydrogen atom ([H]), 101.8
C-H: CSCNS(=O)(=O)c1[c]ccc(Cl)c1 + hydrogen atom ([H]), 115.1
C-H: CSCNS(=O)(=O)c1c[c]cc(Cl)c1 + hydrogen atom ([H]), 113.4
C-H: CSCNS(=O)(=O)c1cc[c]c(Cl)c1 + hydrogen atom ([H]), 114.9
C-H: CSCNS(=O)(=O)c1[c]c(Cl)ccc1 + hydrogen atom ([H]), 115.9

### CSCNS(=O)(=O)c1cccc(F)c1

C-S: methyl radical ([CH3]) + O=S(=O)(NC[S])c1cccc(F)c1, 75.7
C-S: C[S] + [CH2]NS(=O)(=O)c1cccc(F)c1, 68.9
C-N: [CH2]SC + [NH]S(=O)(=O)c1cccc(F)c1, 82.6
N-S: CSC[NH] + O=[S](=O)c1cccc(F)c1, 74.3
C-S: CSCN[S](=O)=O + Fc1c[c]ccc1, 84.5
C-F: CSCNS(=O)(=O)c1c[c]ccc1 + fluorine atom ([F]), 126.0
C-H: [CH2]SCNS(=O)(=O)c1cccc(F)c1 + hydrogen atom ([H]), 95.5
C-H: CS[CH]NS(=O)(=O)c1cccc(F)c1 + hydrogen atom ([H]), 91.4
N-H: CSC[N]S(=O)(=O)c1cccc(F)c1 + hydrogen atom ([H]), 102.7
C-H: CSCNS(=O)(=O)c1[c]ccc(F)c1 + hydrogen atom ([H]), 115.2
C-H: CSCNS(=O)(=O)c1c[c]cc(F)c1 + hydrogen atom ([H]), 113.5
C-H: CSCNS(=O)(=O)c1cc[c]c(F)c1 + hydrogen atom ([H]), 115.7
C-H: CSCNS(=O)(=O)c1[c]c(F)ccc1 + hydrogen atom ([H]), 116.9

### CSCNS(=O)(=O)c1cccc(N(C)C)c1

C-S: methyl radical ([CH3]) + CN(C)c1cccc(S(=O)(=O)NC[S])c1, 75.5
C-S: C[S] + [CH2]NS(=O)(=O)c1cccc(N(C)C)c1, 69.1
C-N: [CH2]SC + CN(C)c1cccc(S([NH])(=O)=O)c1, 82.5
N-S: CSC[NH] + CN(C)c1cccc([S](=O)=O)c1, 73.9
C-S: CSCN[S](=O)=O + CN(C)c1c[c]ccc1, 86.4
C-N: CSCNS(=O)(=O)c1c[c]ccc1 + C[N]C, 96.3
C-N: C[N]c1cccc(S(=O)(=O)NCSC)c1 + methyl radical ([CH3]), 71.6
C-H: [CH2]SCNS(=O)(=O)c1cccc(N(C)C)c1 + hydrogen atom ([H]), 95.3
C-H: CS[CH]NS(=O)(=O)c1cccc(N(C)C)c1 + hydrogen atom ([H]), 92.5
N-H: CSC[N]S(=O)(=O)c1cccc(N(C)C)c1 + hydrogen atom ([H]), 102.9
C-H: CSCNS(=O)(=O)c1[c]ccc(N(C)C)c1 + hydrogen atom ([H]), 115.4
C-H: CSCNS(=O)(=O)c1c[c]cc(N(C)C)c1 + hydrogen atom ([H]), 112.6
C-H: CSCNS(=O)(=O)c1cc[c]c(N(C)C)c1 + hydrogen atom ([H]), 111.7
C-H: [CH2]N(C)c1cccc(S(=O)(=O)NCSC)c1 + hydrogen atom ([H]), 90.5
C-H: CSCNS(=O)(=O)c1[c]c(N(C)C)ccc1 + hydrogen atom ([H]), 112.8

### CSCNS(=O)(=O)c1cccc(NC(C)=O)c1

C-S: methyl radical ([CH3]) + CC(=O)Nc1cccc(S(=O)(=O)NC[S])c1, 75.6
C-S: C[S] + [CH2]NS(=O)(=O)c1cccc(NC(C)=O)c1, 68.9
C-N: [CH2]SC + CC(=O)Nc1cccc(S([NH])(=O)=O)c1, 82.4
N-S: CSC[NH] + CC(=O)Nc1cccc([S](=O)=O)c1, 74.1
C-S: CSCN[S](=O)=O + CC(=O)Nc1c[c]ccc1, 85.6
C-N: CSCNS(=O)(=O)c1c[c]ccc1 + CC([NH])=O, 110.4
C-N: CSCNS(=O)(=O)c1cccc([NH])c1 + acetyl radical (C[C]=O), 84.3
C-C: CSCNS(=O)(=O)c1cccc(N[C]=O)c1 + methyl radical ([CH3]), 88.6
C-H: [CH2]SCNS(=O)(=O)c1cccc(NC(C)=O)c1 + hydrogen atom ([H]), 95.4
C-H: CS[CH]NS(=O)(=O)c1cccc(NC(C)=O)c1 + hydrogen atom ([H]), 91.6
N-H: CSC[N]S(=O)(=O)c1cccc(NC(C)=O)c1 + hydrogen atom ([H]), 102.0
C-H: CSCNS(=O)(=O)c1[c]ccc(NC(C)=O)c1 + hydrogen atom ([H]), 114.9
C-H: CSCNS(=O)(=O)c1c[c]cc(NC(C)=O)c1 + hydrogen atom ([H]), 113.1
C-H: CSCNS(=O)(=O)c1cc[c]c(NC(C)=O)c1 + hydrogen atom ([H]), 113.5
N-H: CSCNS(=O)(=O)c1cccc([N]C(C)=O)c1 + hydrogen atom ([H]), 97.8
C-H: [CH2]C(=O)Nc1cccc(S(=O)(=O)NCSC)c1 + hydrogen atom ([H]), 98.0
C-H: CSCNS(=O)(=O)c1[c]c(NC(C)=O)ccc1 + hydrogen atom ([H]), 114.7

### CSCNS(=O)(=O)c1cccc(O)c1

C-S: methyl radical ([CH3]) + O=S(=O)(NC[S])c1cccc(O)c1, 75.6
C-S: C[S] + [CH2]NS(=O)(=O)c1cccc(O)c1, 69.1
C-N: [CH2]SC + [NH]S(=O)(=O)c1cccc(O)c1, 84.8
N-S: CSC[NH] + O=[S](=O)c1cccc(O)c1, 74.1
C-S: CSCN[S](=O)=O + Oc1c[c]ccc1, 85.4
C-O: CSCNS(=O)(=O)c1c[c]ccc1 + hydroxyl radical ([OH]), 112.0
C-H: [CH2]SCNS(=O)(=O)c1cccc(O)c1 + hydrogen atom ([H]), 95.5
C-H: CS[CH]NS(=O)(=O)c1cccc(O)c1 + hydrogen atom ([H]), 92.6
N-H: CSC[N]S(=O)(=O)c1cccc(O)c1 + hydrogen atom ([H]), 103.3
C-H: CSCNS(=O)(=O)c1[c]ccc(O)c1 + hydrogen atom ([H]), 115.2
C-H: CSCNS(=O)(=O)c1c[c]cc(O)c1 + hydrogen atom ([H]), 113.2
C-H: CSCNS(=O)(=O)c1cc[c]c(O)c1 + hydrogen atom ([H]), 114.1
O-H: CSCNS(=O)(=O)c1cccc([O])c1 + hydrogen atom ([H]), 89.9
C-H: CSCNS(=O)(=O)c1[c]c(O)ccc1 + hydrogen atom ([H]), 115.1

### CSCNS(=O)(=O)c1cccc(OC(C)=O)c1

C-S: methyl radical ([CH3]) + CC(=O)Oc1cccc(S(=O)(=O)NC[S])c1, 75.4
C-S: C[S] + [CH2]NS(=O)(=O)c1cccc(OC(C)=O)c1, 69.5
C-N: [CH2]SC + CC(=O)Oc1cccc(S([NH])(=O)=O)c1, 83.6
N-S: CSC[NH] + CC(=O)Oc1cccc([S](=O)=O)c1, 75.2
C-S: CSCN[S](=O)=O + CC(=O)Oc1c[c]ccc1, 86.2
C-O: CSCNS(=O)(=O)c1c[c]ccc1 + CC([O])=O, 101.0
C-O: CSCNS(=O)(=O)c1cccc([O])c1 + acetyl radical (C[C]=O), 78.9
C-C: CSCNS(=O)(=O)c1cccc(O[C]=O)c1 + methyl radical ([CH3]), 95.1
C-H: [CH2]SCNS(=O)(=O)c1cccc(OC(C)=O)c1 + hydrogen atom ([H]), 96.4
C-H: CS[CH]NS(=O)(=O)c1cccc(OC(C)=O)c1 + hydrogen atom ([H]), 93.3
N-H: CSC[N]S(=O)(=O)c1cccc(OC(C)=O)c1 + hydrogen atom ([H]), 103.9
C-H: CSCNS(=O)(=O)c1[c]ccc(OC(C)=O)c1 + hydrogen atom ([H]), 115.4
C-H: CSCNS(=O)(=O)c1c[c]cc(OC(C)=O)c1 + hydrogen atom ([H]), 113.4
C-H: CSCNS(=O)(=O)c1cc[c]c(OC(C)=O)c1 + hydrogen atom ([H]), 115.1
C-H: [CH2]C(=O)Oc1cccc(S(=O)(=O)NCSC)c1 + hydrogen atom ([H]), 98.5
C-H: CSCNS(=O)(=O)c1[c]c(OC(C)=O)ccc1 + hydrogen atom ([H]), 114.6

### CSCNS(=O)(=O)c1cccc(S(C)(=O)=O)c1

C-S: methyl radical ([CH3]) + CS(=O)(=O)c1cccc(S(=O)(=O)NC[S])c1, 75.7
C-S: C[S] + [CH2]NS(=O)(=O)c1cccc(S(C)(=O)=O)c1, 69.0
C-N: [CH2]SC + CS(=O)(=O)c1cccc(S([NH])(=O)=O)c1, 83.2
N-S: CSC[NH] + CS(=O)(=O)c1cccc([S](=O)=O)c1, 75.1
C-S: CSCN[S](=O)=O + CS(=O)(=O)c1c[c]ccc1, 84.8
C-S: CSCNS(=O)(=O)c1c[c]ccc1 + C[S](=O)=O, 82.3
C-S: CSCNS(=O)(=O)c1cccc([S](=O)=O)c1 + methyl radical ([CH3]), 72.7
C-H: [CH2]SCNS(=O)(=O)c1cccc(S(C)(=O)=O)c1 + hydrogen atom ([H]), 95.5
C-H: CS[CH]NS(=O)(=O)c1cccc(S(C)(=O)=O)c1 + hydrogen atom ([H]), 91.6
N-H: CSC[N]S(=O)(=O)c1cccc(S(C)(=O)=O)c1 + hydrogen atom ([H]), 103.0
C-H: CSCNS(=O)(=O)c1[c]ccc(S(C)(=O)=O)c1 + hydrogen atom ([H]), 114.9
C-H: CSCNS(=O)(=O)c1c[c]cc(S(C)(=O)=O)c1 + hydrogen atom ([H]), 113.7
C-H: CSCNS(=O)(=O)c1cc[c]c(S(C)(=O)=O)c1 + hydrogen atom ([H]), 115.1
C-H: [CH2]S(=O)(=O)c1cccc(S(=O)(=O)NCSC)c1 + hydrogen atom ([H]), 104.5
C-H: CSCNS(=O)(=O)c1[c]c(S(C)(=O)=O)ccc1 + hydrogen atom ([H]), 115.2

### CSCNS(=O)(=O)c1cccc(S)c1

C-S: methyl radical ([CH3]) + O=S(=O)(NC[S])c1cccc(S)c1, 75.7
C-S: C[S] + [CH2]NS(=O)(=O)c1cccc(S)c1, 68.9
C-N: [CH2]SC + [NH]S(=O)(=O)c1cccc(S)c1, 84.9
N-S: CSC[NH] + O=[S](=O)c1cccc(S)c1, 74.2
C-S: CSCN[S](=O)=O + Sc1c[c]ccc1, 85.1
C-S: CSCNS(=O)(=O)c1c[c]ccc1 + sulfanyl radical ([SH]), 87.9
C-H: [CH2]SCNS(=O)(=O)c1cccc(S)c1 + hydrogen atom ([H]), 95.4
C-H: CS[CH]NS(=O)(=O)c1cccc(S)c1 + hydrogen atom ([H]), 92.6
N-H: CSC[N]S(=O)(=O)c1cccc(S)c1 + hydrogen atom ([H]), 102.9
C-H: CSCNS(=O)(=O)c1[c]ccc(S)c1 + hydrogen atom ([H]), 115.0
C-H: CSCNS(=O)(=O)c1c[c]cc(S)c1 + hydrogen atom ([H]), 113.2
C-H: CSCNS(=O)(=O)c1cc[c]c(S)c1 + hydrogen atom ([H]), 113.3
S-H: CSCNS(=O)(=O)c1cccc([S])c1 + hydrogen atom ([H]), 81.7
C-H: CSCNS(=O)(=O)c1[c]c(S)ccc1 + hydrogen atom ([H]), 114.3